Effects of one substituent, calculated (gas phase, 298.15 K, machine-learned potential, ±0.02 eV)

Bond dissociation enthalpy

substituent      molecule                product                        bond dissociation enthalpy (eV)
acetyl           COCC(C)(C)C(C)=O        [CH2]OC + C[C](C)C(C)=O        3.254
cyano            COCC(C)(C)C#N           [CH2]OC + C[C](C)C#N           3.316
H                COCC(C)C                [CH2]OC + C[CH]C               3.699
phenyl           COCC(C)(C)c1ccccc1      [CH2]OC + C[C](C)c1ccccc1      3.161
vinyl            C=CC(C)(C)COC           C=C[C](C)C + [CH2]OC           3.033
methylthio       COCC(C)(C)SC            [CH2]OC + CS[C](C)C            3.451
trifluoromethyl  COCC(C)(C)C(F)(F)F      [CH2]OC + C[C](C)C(F)(F)F      3.685
nitro            COCC(C)(C)[N+](=O)[O-]  [CH2]OC + C[C](C)[N+](=O)[O-]  3.490
dimethylamino    COCC(C)(C)N(C)C         [CH2]OC + C[C](C)N(C)C         3.326
hydroxy          COCC(C)(C)O             [CH2]OC + C[C](C)O             3.659
acetamido        COCC(C)(C)NC(C)=O       [CH2]OC + C[C](C)NC(C)=O       3.585
cyclopropyl      COCC(C)(C)C1CC1         [CH2]OC + C[C](C)C1CC1         3.561
benzyl           COCC(C)(C)Cc1ccccc1     [CH2]OC + C[C](C)Cc1ccccc1     3.701
chloro           COCC(C)(C)Cl            [CH2]OC + C[C](C)Cl            3.662
amino            COCC(C)(C)N             [CH2]OC + C[C](C)N             3.468
fluoro           COCC(C)(C)F             [CH2]OC + C[C](C)F             3.761
isopropyl        COCC(C)(C)C(C)C         [CH2]OC + C[C](C)C(C)C         3.604
methoxy          COCC(C)(C)OC            [CH2]OC + CO[C](C)C            3.555
mercapto         COCC(C)(C)S             [CH2]OC + C[C](C)S             3.514
methylsulfonyl   COCC(C)(C)S(C)(=O)=O    [CH2]OC + C[C](C)S(C)(=O)=O    3.687

substituent      molecule               product                        bond dissociation enthalpy (eV)
cyclopropyl      N#Cc1ccc(C2CC2)o1      N#Cc1c[c]c(C2CC2)o1 + [H]      5.223
carboxy          N#Cc1ccc(C(=O)O)o1     N#Cc1c[c]c(C(=O)O)o1 + [H]     5.282
methoxy          COc1ccc(C#N)o1         COc1[c]cc(C#N)o1 + [H]         5.267
H                N#Cc1ccco1             N#Cc1c[c]co1 + [H]             5.235
formyl           N#Cc1ccc(C=O)o1        N#Cc1c[c]c(C=O)o1 + [H]        5.284
carbamoyl        N#Cc1ccc(C(N)=O)o1     N#Cc1c[c]c(C(N)=O)o1 + [H]     5.297
methoxymethyl    COCc1ccc(C#N)o1        COCc1[c]cc(C#N)o1 + [H]        5.227
methylthio       CSc1ccc(C#N)o1         CSc1[c]cc(C#N)o1 + [H]         5.240
methoxycarbonyl  COC(=O)c1ccc(C#N)o1    COC(=O)c1[c]cc(C#N)o1 + [H]    5.282
propynyl         CC#Cc1ccc(C#N)o1       CC#Cc1[c]cc(C#N)o1 + [H]       5.250
bromo            N#Cc1ccc(Br)o1         N#Cc1c[c]c(Br)o1 + [H]         5.282
cyano            N#Cc1ccc(C#N)o1        N#Cc1[c]cc(C#N)o1 + [H]        5.283
benzyl           N#Cc1ccc(Cc2ccccc2)o1  N#Cc1c[c]c(Cc2ccccc2)o1 + [H]  5.252
2-thienyl        N#Cc1ccc(-c2cccs2)o1   N#Cc1c[c]c(-c2cccs2)o1 + [H]   5.240
propargyl        C#CCc1ccc(C#N)o1       C#CCc1[c]cc(C#N)o1 + [H]       5.207
chloromethyl     N#Cc1ccc(CCl)o1        N#Cc1c[c]c(CCl)o1 + [H]        5.241
acetamido        CC(=O)Nc1ccc(C#N)o1    CC(=O)Nc1[c]cc(C#N)o1 + [H]    5.298

Condensation of the acid with methylamine with CN

substituent      molecule                       product                             reaction enthalpy (eV)
H                O=C(O)CCc1cccs1                CNC(=O)CCc1cccs1 + O                -0.317
chloromethyl     O=C(O)C(CCl)Cc1cccs1           CNC(=O)C(CCl)Cc1cccs1 + O           -0.358
ethyl            CCC(Cc1cccs1)C(=O)O            CCC(Cc1cccs1)C(=O)NC + O            -0.389
mercapto         O=C(O)C(S)Cc1cccs1             CNC(=O)C(S)Cc1cccs1 + O             -0.441
trifluoromethyl  O=C(O)C(Cc1cccs1)C(F)(F)F      CNC(=O)C(Cc1cccs1)C(F)(F)F + O      -0.384
phenoxy          O=C(O)C(Cc1cccs1)Oc1ccccc1     CNC(=O)C(Cc1cccs1)Oc1ccccc1 + O     -0.498
4-methoxyphenyl  COc1ccc(C(Cc2cccs2)C(=O)O)cc1  CNC(=O)C(Cc1cccs1)c1ccc(OC)cc1 + O  -0.339